**Bond dissociation enthalpy by substituent, calculated (isolated molecules, 298.15 K, ±0.5 kcal/mol)**

substituent,molecule,product,bond dissociation enthalpy (kcal/mol)
dimethylamino,CN(C)c1ccc(N)o1,CN(C)c1c[c]c(N)o1 + [H],116.8
amino,Nc1ccc(N)o1,Nc1[c]cc(N)o1 + [H],117.0
hydroxy,Nc1ccc(O)o1,Nc1[c]cc(O)o1 + [H],119.3
isopropyl,CC(C)c1ccc(N)o1,CC(C)c1c[c]c(N)o1 + [H],120.0
methoxy,COc1ccc(N)o1,COc1c[c]c(N)o1 + [H],120.0
cyclopropyl,Nc1ccc(C2CC2)o1,Nc1[c]cc(C2CC2)o1 + [H],120.3
methylthio,CSc1ccc(N)o1,CSc1c[c]c(N)o1 + [H],120.3
tert-butyl,CC(C)(C)c1ccc(N)o1,CC(C)(C)c1c[c]c(N)o1 + [H],120.3
ethyl,CCc1ccc(N)o1,CCc1c[c]c(N)o1 + [H],120.3
aminomethyl,NCc1ccc(N)o1,NCc1c[c]c(N)o1 + [H],120.3
benzyl,Nc1ccc(Cc2ccccc2)o1,Nc1[c]cc(Cc2ccccc2)o1 + [H],120.4
methyl,Cc1ccc(N)o1,Cc1c[c]c(N)o1 + [H],120.4
fluoro,Nc1ccc(F)o1,Nc1[c]cc(F)o1 + [H],120.4
mercapto,Nc1ccc(S)o1,Nc1[c]cc(S)o1 + [H],120.5
acetoxy,CC(=O)Oc1ccc(N)o1,CC(=O)Oc1c[c]c(N)o1 + [H],120.5
bromo,Nc1ccc(Br)o1,Nc1[c]cc(Br)o1 + [H],120.5
hydroxymethyl,Nc1ccc(CO)o1,Nc1[c]cc(CO)o1 + [H],120.6
H,Nc1ccco1,Nc1[c]cco1 + [H],120.6
chloro,Nc1ccc(Cl)o1,Nc1[c]cc(Cl)o1 + [H],120.6
acetamido,CC(=O)Nc1ccc(N)o1,CC(=O)Nc1c[c]c(N)o1 + [H],120.6
vinyl,C=Cc1ccc(N)o1,C=Cc1c[c]c(N)o1 + [H],120.6
phenyl,Nc1ccc(-c2ccccc2)o1,Nc1[c]cc(-c2ccccc2)o1 + [H],120.6
acetyl,CC(=O)c1ccc(N)o1,CC(=O)c1c[c]c(N)o1 + [H],120.8
carbamoyl,NC(=O)c1ccc(N)o1,NC(=O)c1c[c]c(N)o1 + [H],120.8
ethynyl,C#Cc1ccc(N)o1,C#Cc1c[c]c(N)o1 + [H],120.8
methoxycarbonyl,COC(=O)c1ccc(N)o1,COC(=O)c1c[c]c(N)o1 + [H],120.8
formyl,Nc1ccc(C=O)o1,Nc1[c]cc(C=O)o1 + [H],120.9
carboxy,Nc1ccc(C(=O)O)o1,Nc1[c]cc(C(=O)O)o1 + [H],121.0
methylsulfonyl,CS(=O)(=O)c1ccc(N)o1,CS(=O)(=O)c1c[c]c(N)o1 + [H],121.0
trifluoromethyl,Nc1ccc(C(F)(F)F)o1,Nc1[c]cc(C(F)(F)F)o1 + [H],121.3
nitro,Nc1ccc([N+](=O)[O-])o1,Nc1[c]cc([N+](=O)[O-])o1 + [H],121.3
cyano,N#Cc1ccc(N)o1,N#Cc1c[c]c(N)o1 + [H],121.4

substituent,molecule,product,bond dissociation enthalpy (kcal/mol)
ethynyl,C#CCC=C=COc1ccccc1,C#C[CH2] + [CH]=C=COc1ccccc1,65.1
amino,NCC=C=COc1ccccc1,[CH2]N + [CH]=C=COc1ccccc1,70.8
methoxycarbonyl,COC(=O)CC=C=COc1ccccc1,[CH2]C(=O)OC + [CH]=C=COc1ccccc1,72.7
carboxy,O=C(O)CC=C=COc1ccccc1,[CH2]C(=O)O + [CH]=C=COc1ccccc1,73.3
methoxy,COCC=C=COc1ccccc1,[CH2]OC + [CH]=C=COc1ccccc1,74.7
H,CC=C=COc1ccccc1,[CH3] + [CH]=C=COc1ccccc1,77.6

substituent,molecule,product,bond dissociation enthalpy (kcal/mol)
tert-butyl,CCC(C)C(C)(C)C,[CH2]CC(C)C(C)(C)C + [H],100.4
2-oxopropyl,CCC(C)CC(C)=O,[CH2]CC(C)CC(C)=O + [H],100.6
2-hydroxyethyl,CCC(C)CCO,[CH2]CC(C)CCO + [H],100.6
carboxymethyl,CCC(C)CC(=O)O,[CH2]CC(C)CC(=O)O + [H],100.7
hydroxy,CCC(C)O,[CH2]CC(C)O + [H],100.7
methoxymethyl,CCC(C)COC,[CH2]CC(C)COC + [H],100.7
benzyl,CCC(C)Cc1ccccc1,[CH2]CC(C)Cc1ccccc1 + [H],100.9
trimethylsilyl,CCC(C)[Si](C)(C)C,[CH2]CC(C)[Si](C)(C)C + [H],100.9
silyl,CCC(C)[SiH3],[CH2]CC(C)[SiH3] + [H],100.9
cyclopropyl,CCC(C)C1CC1,[CH2]CC(C)C1CC1 + [H],100.9
cyclobutyl,CCC(C)C1CCC1,[CH2]CC(C)C1CCC1 + [H],100.9
aminomethyl,CCC(C)CN,[CH2]CC(C)CN + [H],101.0
difluoromethyl,CCC(C)C(F)F,[CH2]CC(C)C(F)F + [H],101.1
dimethylamino,CCC(C)N(C)C,[CH2]CC(C)N(C)C + [H],101.1
chloromethyl,CCC(C)CCl,[CH2]CC(C)CCl + [H],101.1
ethyl,CCC(C)CC,[CH2]CC(C)CC + [H],101.1
isopropenyl,C=C(C)C(C)CC,[CH2]CC(C)C(=C)C + [H],101.2
propargyl,C#CCC(C)CC,C#CCC(C)C[CH2] + [H],101.2
allyl,C=CCC(C)CC,[CH2]CC(C)CC=C + [H],101.2
hydroxymethyl,CCC(C)CO,[CH2]CC(C)CO + [H],101.2
methylthio,CCC(C)SC,[CH2]CC(C)SC + [H],101.3
H,CCCC,[CH2]CCC + [H],101.3
mercapto,CCC(C)S,[CH2]CC(C)S + [H],101.4
2-furyl,CCC(C)c1ccco1,[CH2]CC(C)c1ccco1 + [H],101.4
4-methylphenyl,CCC(C)c1ccc(C)cc1,[CH2]CC(C)c1ccc(C)cc1 + [H],101.4
methylsulfonyl,CCC(C)S(C)(=O)=O,[CH2]CC(C)S(C)(=O)=O + [H],101.5
phenyl,CCC(C)c1ccccc1,[CH2]CC(C)c1ccccc1 + [H],101.5
4-fluorophenyl,CCC(C)c1ccc(F)cc1,[CH2]CC(C)c1ccc(F)cc1 + [H],101.5
acetyl,CCC(C)C(C)=O,[CH2]CC(C)C(C)=O + [H],101.5
4-methoxyphenyl,CCC(C)c1ccc(OC)cc1,[CH2]CC(C)c1ccc(OC)cc1 + [H],101.6
4-cyanophenyl,CCC(C)c1ccc(C#N)cc1,[CH2]CC(C)c1ccc(C#N)cc1 + [H],101.6
phenoxy,CCC(C)Oc1ccccc1,[CH2]CC(C)Oc1ccccc1 + [H],101.6
carboxy,CCC(C)C(=O)O,[CH2]CC(C)C(=O)O + [H],101.7
methoxycarbonyl,CCC(C)C(=O)OC,[CH2]CC(C)C(=O)OC + [H],101.7
propynyl,CC#CC(C)CC,[CH2]CC(C)C#CC + [H],101.8
bromo,CCC(C)Br,[CH2]CC(C)Br + [H],101.8
cyano,CCC(C)C#N,[CH2]CC(C)C#N + [H],101.9
trifluoromethoxy,CCC(C)OC(F)(F)F,[CH2]CC(C)OC(F)(F)F + [H],101.9
4-nitrophenyl,CCC(C)c1ccc([N+](=O)[O-])cc1,[CH2]CC(C)c1ccc([N+](=O)[O-])cc1 + [H],102.0
nitro,CCC(C)[N+](=O)[O-],[CH2]CC(C)[N+](=O)[O-] + [H],102.1